**Bond strengths (calculated, isolated molecules, 298.15 K, some bonds left out, ±0.5 kcal/mol)**

CN(C)C1CCCC(S(C)(=O)=O)N1:

bond,radicals formed,bond dissociation enthalpy (kcal/mol)
C-N,[CH3] (methyl radical) + C[N]C1CCCC(S(C)(=O)=O)N1,78.2
C-N,C[N]C + CS(=O)(=O)C1CCC[CH]N1,75.1
C-S,CN(C)C1CCC[CH]N1 + C[S](=O)=O,66.3
C-S,CN(C)C1CCCC([S](=O)=O)N1 + [CH3] (methyl radical),65.2
C-H,[CH2]N(C)C1CCCC(S(C)(=O)=O)N1 + [H] (hydrogen atom),93.3
C-H,CN(C)[C]1CCCC(S(C)(=O)=O)N1 + [H] (hydrogen atom),91.7
C-H,CN(C)C1[CH]CCC(S(C)(=O)=O)N1 + [H] (hydrogen atom),100.3
C-H,CN(C)C1C[CH]CC(S(C)(=O)=O)N1 + [H] (hydrogen atom),99.7
C-H,CN(C)C1CC[CH]C(S(C)(=O)=O)N1 + [H] (hydrogen atom),99.1
C-H,CN(C)C1CCC[C](S(C)(=O)=O)N1 + [H] (hydrogen atom),87.4
C-H,[CH2]S(=O)(=O)C1CCCC(N(C)C)N1 + [H] (hydrogen atom),104.2
N-H,CN(C)C1CCCC(S(C)(=O)=O)[N]1 + [H] (hydrogen atom),96.2

FC1CN(S)CCO1:

bond,radicals formed,bond dissociation enthalpy (kcal/mol)
C-F,[F] (fluorine atom) + SN1C[CH]OCC1,117.3
N-S,FC1C[N]CCO1 + [SH] (sulfanyl radical),62.4
C-H,F[C]1CN(S)CCO1 + [H] (hydrogen atom),100.4
S-H,FC1CN([S])CCO1 + [H] (hydrogen atom),71.2
C-H,FC1CN(S)[CH]CO1 + [H] (hydrogen atom),94.7
C-H,FC1CN(S)C[CH]O1 + [H] (hydrogen atom),99.0

CC(C)C1CC(S)CCC1=O:

bond,radicals formed,bond dissociation enthalpy (kcal/mol)
C-C,[CH3] (methyl radical) + C[CH]C1CC(S)CCC1=O,87.6
C-C,C[CH]C (isopropyl radical) + O=C1[CH]CC(S)CC1,78.5
C-S,CC(C)C1C[CH]CCC1=O + [SH] (sulfanyl radical),74.4
C-H,[CH2]C(C)C1CC(S)CCC1=O + [H] (hydrogen atom),101.3
C-H,C[C](C)C1CC(S)CCC1=O + [H] (hydrogen atom),96.3
C-H,CC(C)[C]1CC(S)CCC1=O + [H] (hydrogen atom),88.3
C-H,CC(C)C1[CH]C(S)CCC1=O + [H] (hydrogen atom),97.5
C-H,CC(C)C1C[C](S)CCC1=O + [H] (hydrogen atom),93.6
S-H,CC(C)C1CC([S])CCC1=O + [H] (hydrogen atom),87.5
C-H,CC(C)C1CC(S)[CH]CC1=O + [H] (hydrogen atom),99.2
C-H,CC(C)C1CC(S)C[CH]C1=O + [H] (hydrogen atom),91.7

FC(F)(F)c1ccc(N2CCN=N2)cc1:

bond,radicals formed,bond dissociation enthalpy (kcal/mol)
C-F,[F] (fluorine atom) + F[C](F)c1ccc(N2CCN=N2)cc1,119.5
C-C,F[C](F)F + [c]1ccc(N2CCN=N2)cc1,111.9
C-N,FC(F)(F)c1cc[c]cc1 + C1CN=N[N]1,94.6
C-H,FC(F)(F)c1[c]cc(N2CCN=N2)cc1 + [H] (hydrogen atom),114.2
C-H,FC(F)(F)c1c[c]c(N2CCN=N2)cc1 + [H] (hydrogen atom),113.5
C-H,FC(F)(F)c1ccc(N2[CH]CN=N2)cc1 + [H] (hydrogen atom),90.3
C-H,FC(F)(F)c1ccc(N2C[CH]N=N2)cc1 + [H] (hydrogen atom),80.5

CC(OCOc1cnon1)C(F)(F)F:

bond,radicals formed,bond dissociation enthalpy (kcal/mol)
C-C,[CH3] (methyl radical) + FC(F)(F)[CH]OCOc1cnon1,91.2
C-O,C[CH]C(F)(F)F + [O]COc1cnon1,84.6
C-O,CC([O])C(F)(F)F + [CH2]Oc1cnon1,90.9
C-O,[CH2]OC(C)C(F)(F)F + [O]c1cnon1,74.2
C-O,CC(OC[O])C(F)(F)F + [c]1cnon1,105.6
C-C,C[CH]OCOc1cnon1 + F[C](F)F,95.4
C-F,CC(OCOc1cnon1)[C](F)F + [F] (fluorine atom),127.7
C-H,[CH2]C(OCOc1cnon1)C(F)(F)F + [H] (hydrogen atom),104.5
C-H,C[C](OCOc1cnon1)C(F)(F)F + [H] (hydrogen atom),99.3
C-H,CC(O[CH]Oc1cnon1)C(F)(F)F + [H] (hydrogen atom),100.8
C-H,CC(OCOc1[c]non1)C(F)(F)F + [H] (hydrogen atom),120.2

N#CCCc1ccc(Cl)cc1:

bond,radicals formed,bond dissociation enthalpy (kcal/mol)
C-C,[C]#N + [CH2]Cc1ccc(Cl)cc1,121.0
C-C,[CH2]C#N + [CH2]c1ccc(Cl)cc1,70.6
C-C,[CH2]CC#N + Clc1cc[c]cc1,104.3
C-Cl,N#CCCc1cc[c]cc1 + [Cl] (chlorine atom),97.0
C-H,N#C[CH]Cc1ccc(Cl)cc1 + [H] (hydrogen atom),93.5
C-H,N#CC[CH]c1ccc(Cl)cc1 + [H] (hydrogen atom),89.2
C-H,N#CCCc1[c]cc(Cl)cc1 + [H] (hydrogen atom),112.7
C-H,N#CCCc1c[c]c(Cl)cc1 + [H] (hydrogen atom),114.5

C1SCC(C2CO2)S1:

bond,radicals formed,bond dissociation enthalpy (kcal/mol)
C-C,[CH]1CSCS1 + [CH]1CO1,88.8
C-H,[CH]1SCC(C2CO2)S1 + [H] (hydrogen atom),87.3
C-H,[CH]1SCSC1C1CO1 + [H] (hydrogen atom),92.3
C-H,C1SC[C](C2CO2)S1 + [H] (hydrogen atom),91.4
C-H,C1SCC([C]2CO2)S1 + [H] (hydrogen atom),103.0
C-H,[CH]1OC1C1CSCS1 + [H] (hydrogen atom),103.8

NCC1COC(Cc2ccccc2)C1:

bond,radicals formed,bond dissociation enthalpy (kcal/mol)
C-N,[NH2] (amino radical) + [CH2]C1COC(Cc2ccccc2)C1,85.4
C-C,[CH2]N + [CH]1COC(Cc2ccccc2)C1,81.0
C-C,NCC1C[CH]OC1 + [CH2]c1ccccc1 (benzyl radical),74.8
C-C,[CH2]C1CC(CN)CO1 + [c]1ccccc1 (phenyl radical),105.1
N-H,[NH]CC1COC(Cc2ccccc2)C1 + [H] (hydrogen atom),100.2
C-H,N[CH]C1COC(Cc2ccccc2)C1 + [H] (hydrogen atom),92.4
C-H,NC[C]1COC(Cc2ccccc2)C1 + [H] (hydrogen atom),98.0
C-H,NCC1[CH]OC(Cc2ccccc2)C1 + [H] (hydrogen atom),93.9
C-H,NCC1CO[C](Cc2ccccc2)C1 + [H] (hydrogen atom),92.2
C-H,NCC1COC([CH]c2ccccc2)C1 + [H] (hydrogen atom),90.8
C-H,NCC1COC(Cc2[c]cccc2)C1 + [H] (hydrogen atom),112.1
C-H,NCC1COC(Cc2c[c]ccc2)C1 + [H] (hydrogen atom),112.5
C-H,NCC1COC(Cc2cc[c]cc2)C1 + [H] (hydrogen atom),112.7
C-H,NCC1[CH]C(Cc2ccccc2)OC1 + [H] (hydrogen atom),97.2